Reaction thermochemistry (computed, isolated molecules, 298.15 K, ±0.5 kcal/mol)

reaction: type, ΔH (kcal/mol), ΔG (kcal/mol)
C1COCSC1 + chlorine (ClCl) = ClC1OCCCS1 + hydrogen chloride (Cl): chlorination of a saturated carbon, -27.9, -27.7
C1COCSC1 + hydrogen peroxide (OO) = O=S1CCCOC1 + water (O): oxidation of the sulfur atom with hydrogen peroxide, -50.1, -48.9
C1COCSC1 + chlorine (ClCl) = ClC1CCOCS1 + hydrogen chloride (Cl): chlorination of a saturated carbon, -29.5, -28.9
O=S(=O)(O)OCB(O)O + chlorine (ClCl) = O=S(=O)(O)OC(Cl)B(O)O + hydrogen chloride (Cl): chlorination of a saturated carbon, -24.5, -24.5
O=S(=O)(O)OCB(O)O + water (O) = O=S(=O)(O)O + OCB(O)O: hydrolysis of the sulfonate or sulfate, 5.1, 3.4